**Conformers (computed, isolated molecules, atoms numbered as in the SMILES, hydrogens last, ±0.1 kcal/mol)**

**C1CNCCCSC1**

conformer,shape,ΔE (kcal/mol)
1,differs in other angles,0.00
2,differs in other angles,1.38
3,differs in other angles,2.32
4,differs in other angles,3.13
5,differs in other angles,3.38

**C1CNCN(CCc2nnno2)C1**

conformer,shape,ΔE (kcal/mol)
1,C4-N5-C6-C7 -167°; N5-C6-C7-C8 48°; C6-C7-C8-N9 -119°; C6 on N5 equatorial,0.00
2,C4-N5-C6-C7 -80°; N5-C6-C7-C8 -179°; C6-C7-C8-N9 96°; C6 on N5 equatorial,1.44
3,C4-N5-C6-C7 -69°; N5-C6-C7-C8 85°; C6-C7-C8-N9 43°; C6 on N5 equatorial,1.89
4,C4-N5-C6-C7 70°; N5-C6-C7-C8 -172°; C6-C7-C8-N9 6°; C6 on N5 axial,2.18
5,C4-N5-C6-C7 58°; N5-C6-C7-C8 66°; C6-C7-C8-N9 -125°; C6 on N5 equatorial,2.22

**C1CNCN(CN[C@@H]2CCN[C@@H]3CCN[C@@H]32)C1**

conformer,shape,ΔE (kcal/mol)
1,C4-N5-C6-N7 -165°; N5-C6-N7-C8 176°; C6-N7-C8-C9 -170°; C6 on N5 equatorial; N7 on C8 equatorial; C13 on C12 equatorial; N15 on C16 axial,0.00
2,C4-N5-C6-N7 -173°; N5-C6-N7-C8 71°; C6-N7-C8-C9 -56°; C6 on N5 equatorial; N7 on C8 equatorial; C13 on C12 equatorial; N15 on C16 axial,1.06
3,C4-N5-C6-N7 62°; N5-C6-N7-C8 -163°; C6-N7-C8-C9 -52°; C6 on N5 equatorial; N7 on C8 equatorial; C13 on C12 equatorial; N15 on C16 axial,1.22
4,C4-N5-C6-N7 -89°; N5-C6-N7-C8 155°; C6-N7-C8-C9 -174°; C6 on N5 equatorial; N7 on C8 equatorial; C13 on C12 equatorial; N15 on C16 axial,2.80
5,C4-N5-C6-N7 60°; N5-C6-N7-C8 -179°; C6-N7-C8-C9 44°; C6 on N5 equatorial; N7 on C8 equatorial; C13 on C12 equatorial; N15 on C16 axial,3.93

**C1CNCN(CN[C@@H]2CCN[C@H]3CCN[C@@H]32)C1**

conformer,shape,ΔE (kcal/mol)
1,C4-N5-C6-N7 67°; N5-C6-N7-C8 83°; C6-N7-C8-C9 -83°,0.00
2,C4-N5-C6-N7 61°; N5-C6-N7-C8 159°; C6-N7-C8-C9 -85°,0.86
3,C4-N5-C6-N7 69°; N5-C6-N7-C8 -175°; C6-N7-C8-C9 65°; C6 on N5 equatorial; N7 on C8 axial; C13 on C12 equatorial; N15 on C16 equatorial,2.44
4,C4-N5-C6-N7 75°; N5-C6-N7-C8 56°; C6-N7-C8-C9 -156°,2.68

**C1CNCN(CN[C@@H]2CCN[C@H]3CCN[C@H]32)C1**

conformer,shape,ΔE (kcal/mol)
1,C4-N5-C6-N7 -69°; N5-C6-N7-C8 -175°; C6-N7-C8-C9 -76°; C6 on N5 axial; N7 on C8 axial; C13 on C12 equatorial; N15 on C16 axial,0.00
2,C4-N5-C6-N7 -167°; N5-C6-N7-C8 94°; C6-N7-C8-C9 -65°; C6 on N5 axial; N7 on C8 axial; C13 on C12 equatorial; N15 on C16 axial,0.41
3,C4-N5-C6-N7 -64°; N5-C6-N7-C8 -47°; C6-N7-C8-C9 -72°,0.62
4,C4-N5-C6-N7 -69°; N5-C6-N7-C8 -175°; C6-N7-C8-C9 -78°,1.69
5,C4-N5-C6-N7 -167°; N5-C6-N7-C8 72°; C6-N7-C8-C9 -161°,2.44

**C1CNCN[C@@]23CCNC[C@@H]2CS[C@H]3C1**

conformer,shape,ΔE (kcal/mol)
1,N5 on C6 axial; C14 on C6 equatorial; C12 on C11 axial,0.00
2,N5 on C6 axial; C14 on C6 equatorial; C12 on C11 axial,5.17